Tautomers (calculated, isolated molecules, 298.15 K, ±0.4 to 1 kcal/mol)

| tautomer A | tautomer B | ΔH (A to B) (kcal/mol) | ΔG (A to B) (kcal/mol) |
| --- | --- | --- | --- |
| CC(=O)NC1CSC1 | C=C(O)NC1CSC1 | 23.2 | 23.6 |
| CC(=O)NC1CSC1 | CC(O)=NC1CSC1 | 11.8 | 11.6 |
| CC(=O)NC1CSCC1Br | CC(O)=NC1CSCC1Br | 13.3 | 13.5 |
| CC(=O)NC1CSCC1Br | C=C(O)NC1CSCC1Br | 25.1 | 26.1 |
| CC(=O)NC1CSCCC2(N(N)C=O)COCSC12 | CC(O)=NC1CSCCC2(N(N)C=O)COCSC12 | 16.8 | 17.5 |
| CC(=O)NC1CSCCC2(N(N)C=O)COCSC12 | C=C(O)NC1CSCCC2(N(N)C=O)COCSC12 | 25.6 | 26.9 |
| CC(=O)NC1Cc2c(C(F)F)c[nH]c21 | C=C(O)NC1Cc2c(C(F)F)c[nH]c21 | 24.9 | 26.0 |
| CC(=O)NC1Cc2c(C(F)F)c[nH]c21 | CC(O)=NC1Cc2c(C(F)F)c[nH]c21 | 14.7 | 15.1 |
| CC(=O)NC1NCC2CCCC21 | C=C(O)NC1NCC2CCCC21 | 22.8 | 24.3 |
| CC(=O)NC1NCC2CCCC21 | CC(O)=NC1NCC2CCCC21 | 8.4 | 9.6 |
| CC(=O)NC1c2scc(OC(F)(F)F)c2CCC1F | C=C(O)NC1c2scc(OC(F)(F)F)c2CCC1F | 25.2 | 26.1 |
| CC(=O)NC1c2scc(OC(F)(F)F)c2CCC1F | CC(O)=NC1c2scc(OC(F)(F)F)c2CCC1F | 12.6 | 13.0 |
| CC(=O)NC=CN(N)c1ccc(N(C)c2ccsn2)cn1 | CC(O)=NC=CN(N)c1ccc(N(C)c2ccsn2)cn1 | 12.2 | 12.4 |
| CC(=O)NC=CN(N)c1ccc(N(C)c2ccsn2)cn1 | C=C(O)NC=CN(N)c1ccc(N(C)c2ccsn2)cn1 | 25.1 | 25.7 |
| CC(=O)NC=Cn1nnc2c1C(C(C)C)CCC2 | C=C(O)NC=Cn1nnc2c1C(C(C)C)CCC2 | 25.0 | 25.6 |
| CC(=O)NC=Cn1nnc2c1C(C(C)C)CCC2 | CC(O)=NC=Cn1nnc2c1C(C(C)C)CCC2 | 16.4 | 16.2 |
| CC(=O)NCC(=O)Nc1cc2c(cc1C(O)c1cnsn1)CCC2 | CC(O)=NCC(=O)Nc1cc2c(cc1C(O)c1cnsn1)CCC2 | 11.5 | 11.4 |
| CC(=O)NCC(=O)Nc1cc2c(cc1C(O)c1cnsn1)CCC2 | CC(O)=NC=C(O)Nc1cc2c(cc1C(O)c1cnsn1)CCC2 | 34.3 | 35.0 |
| CC(=O)NCC(=O)Nc1cc2c(cc1C(O)c1cnsn1)CCC2 | CC(=O)NC=C(O)Nc1cc2c(cc1C(O)c1cnsn1)CCC2 | 19.4 | 20.0 |
| CC(=O)NCC(=O)Nc1cc2c(cc1C(O)c1cnsn1)CCC2 | C=C(O)NCC(=O)Nc1cc2c(cc1C(O)c1cnsn1)CCC2 | 26.3 | 26.9 |